# Bond lengths and angles (computed, isolated molecules, atoms numbered as in the SMILES, hydrogens last)

## CC[C@H](N)C(=O)NCCl

| bond | length (Å) |
| --- | --- |
| C1-C2 | 1.523 |
| C2-C3 | 1.529 |
| C3-N4 | 1.464 |
| C3-C5 | 1.530 |
| C5=O6 | 1.216 |
| C5-N7 | 1.363 |
| N7-C8 | 1.411 |
| C8-Cl9 | 1.811 |

| angle | value (degrees) |
| --- | --- |
| C1-C2-C3 | 113.4 |
| C2-C3-N4 | 115.6 |
| C2-C3-C5 | 109.9 |
| N4-C3-C5 | 110.8 |
| C3-C5-O6 | 122.1 |
| C3-C5-N7 | 114.7 |
| O6-C5-N7 | 123.2 |
| C5-N7-C8 | 121.1 |
| N7-C8-Cl9 | 112.5 |

## COC(=O)CC[C@H](Br)N(C)C

| bond | length (Å) |
| --- | --- |
| C1-O2 | 1.432 |
| O2-C3 | 1.341 |
| C3=O4 | 1.205 |
| C3-C5 | 1.505 |
| C5-C6 | 1.523 |
| C6-C7 | 1.516 |
| C7-Br8 | 2.075 |
| C7-N9 | 1.393 |
| N9-C10 | 1.452 |
| N9-C11 | 1.452 |

| angle | value (degrees) |
| --- | --- |
| C1-O2-C3 | 114.5 |
| O2-C3-O4 | 123.4 |
| O2-C3-C5 | 111.1 |
| O4-C3-C5 | 125.5 |
| C3-C5-C6 | 113.0 |
| C5-C6-C7 | 112.3 |
| C6-C7-Br8 | 105.2 |
| C6-C7-N9 | 115.9 |
| Br8-C7-N9 | 112.5 |
| C7-N9-C10 | 114.0 |
| C7-N9-C11 | 116.4 |
| C10-N9-C11 | 112.0 |

## ONc1cccc2ccccc12

| bond | length (Å) |
| --- | --- |
| O1-N2 | 1.421 |
| N2-C3 | 1.416 |
| C3:C4 | 1.371 |
| C4:C5 | 1.413 |
| C5:C6 | 1.368 |
| C6:C7 | 1.418 |
| C7:C8 | 1.416 |
| C8:C9 | 1.371 |
| C9:C10 | 1.410 |
| C10:C11 | 1.373 |
| C11:C12 | 1.417 |
| C12:C3 | 1.429 |
| C12:C7 | 1.418 |

| angle | value (degrees) |
| --- | --- |
| O1-N2-C3 | 111.7 |
| N2-C3-C4 | 122.6 |
| N2-C3-C12 | 116.8 |
| C4-C3-C12 | 120.5 |
| C3-C4-C5 | 120.1 |
| C4-C5-C6 | 121.0 |
| C5-C6-C7 | 120.0 |
| C6-C7-C8 | 121.4 |
| C6-C7-C12 | 119.7 |
| C8-C7-C12 | 118.9 |
| C7-C8-C9 | 121.1 |
| C8-C9-C10 | 120.0 |
| C9-C10-C11 | 120.3 |
| C10-C11-C12 | 120.8 |

## OCCc1ccccc1Oc1nnn[nH]1

| bond | length (Å) |
| --- | --- |
| O1-C2 | 1.429 |
| C2-C3 | 1.517 |
| C3-C4 | 1.506 |
| C4:C5 | 1.398 |
| C5:C6 | 1.387 |
| C6:C7 | 1.392 |
| C7:C8 | 1.387 |
| C8:C9 | 1.389 |
| C9-O10 | 1.400 |
| O10-C11 | 1.341 |
| C11:N12 | 1.306 |
| N12:N13 | 1.363 |
| N13:N14 | 1.292 |
| N14:N15 | 1.344 |
| C9:C4 | 1.389 |
| N15:C11 | 1.338 |

| angle | value (degrees) |
| --- | --- |
| O1-C2-C3 | 108.7 |
| C2-C3-C4 | 112.8 |
| C3-C4-C5 | 120.6 |
| C3-C4-C9 | 122.4 |
| C5-C4-C9 | 117.0 |
| C4-C5-C6 | 121.6 |
| C5-C6-C7 | 120.0 |
| C6-C7-C8 | 119.7 |
| C7-C8-C9 | 119.2 |
| C8-C9-O10 | 118.2 |
| C8-C9-C4 | 122.6 |
| O10-C9-C4 | 119.1 |
| C9-O10-C11 | 114.4 |
| O10-C11-N12 | 126.5 |

## CC(C)c1csc(-c2ccccc2)n1

| bond | length (Å) |
| --- | --- |
| C1-C2 | 1.527 |
| C2-C3 | 1.527 |
| C2-C4 | 1.500 |
| C4:C5 | 1.364 |
| C5:S6 | 1.712 |
| S6:C7 | 1.734 |
| C7-C8 | 1.468 |
| C8:C9 | 1.397 |
| C9:C10 | 1.388 |
| C10:C11 | 1.392 |
| C11:C12 | 1.391 |
| C12:C13 | 1.389 |
| C7:N14 | 1.305 |
| N14:C4 | 1.374 |
| C13:C8 | 1.396 |

| angle | value (degrees) |
| --- | --- |
| C1-C2-C3 | 110.8 |
| C1-C2-C4 | 110.6 |
| C3-C2-C4 | 110.5 |
| C2-C4-C5 | 126.0 |
| C2-C4-N14 | 119.3 |
| C5-C4-N14 | 114.7 |
| C4-C5-S6 | 110.4 |
| C5-S6-C7 | 89.4 |
| S6-C7-C8 | 122.3 |
| S6-C7-N14 | 114.0 |
| C8-C7-N14 | 123.7 |
| C7-C8-C9 | 119.1 |
| C7-C8-C13 | 121.6 |
| C9-C8-C13 | 119.3 |

## N#CC[C@H](N)c1ccco1

| bond | length (Å) |
| --- | --- |
| N1#C2 | 1.156 |
| C2-C3 | 1.463 |
| C3-C4 | 1.536 |
| C4-N5 | 1.451 |
| C4-C6 | 1.496 |
| C6:C7 | 1.356 |
| C7:C8 | 1.434 |
| C8:C9 | 1.352 |
| C9:O10 | 1.363 |
| O10:C6 | 1.364 |

| angle | value (degrees) |
| --- | --- |
| N1-C2-C3 | 177.2 |
| C2-C3-C4 | 110.9 |
| C3-C4-N5 | 109.0 |
| C3-C4-C6 | 110.9 |
| N5-C4-C6 | 114.2 |
| C4-C6-C7 | 133.6 |
| C4-C6-O10 | 116.1 |
| C7-C6-O10 | 110.3 |
| C6-C7-C8 | 106.3 |
| C7-C8-C9 | 106.1 |
| C8-C9-O10 | 110.5 |
| C9-O10-C6 | 106.8 |